Heats of reaction (calculated, gas phase, 298.15 K, ±0.03 eV)

reaction: type; reaction enthalpy (eV); ΔG (eV); log10 K
- CC(=O)Nc1ccco1 + C -> CC + O=CNc1ccco1: exchange of groups with methane; 0.389; 0.382; -6.5
- CC(=O)Nc1ccco1 + ClCl -> O=C(CCl)Nc1ccco1 + Cl: chlorination of a saturated carbon; -1.154; -1.107; 18.7
- CC(=O)Nc1ccco1 + O[N+](=O)[O-] -> CC(=O)Nc1cc([N+](=O)[O-])co1 + O: nitration of the aromatic ring with nitric acid; -1.167; -1.113; 18.8
- CC(=O)Nc1ccco1 + ClCl -> CC(=O)Nc1cc(Cl)co1 + Cl: chlorination of the aromatic ring; -1.132; -1.117; 18.9
- CC(=O)Nc1ccco1 + ClCl -> CC(=O)Nc1occc1Cl + Cl: chlorination of the aromatic ring; -0.996; -0.954; 16.1
- CC(=O)Nc1ccco1 + O -> CC(=O)O + Nc1ccco1: hydrolysis of the C(=O)-N bond; 0.092; 0.032; -0.5
- CC(=O)Nc1ccco1 + O[N+](=O)[O-] -> CC(=O)Nc1occc1[N+](=O)[O-] + O: nitration of the aromatic ring with nitric acid; -1.234; -1.159; 19.6
- CC(=O)Oc1ccco1 + ClCl -> CC(=O)Oc1cc(Cl)co1 + Cl: chlorination of the aromatic ring; -1.128; -1.109; 18.7
- CC(=O)Oc1ccco1 + O -> CC(=O)O + Oc1ccco1: hydrolysis of the C(=O)-O bond; -0.113; -0.179; 3.0
- CC(=O)Oc1ccco1 + C -> CC + O=COc1ccco1: exchange of groups with methane; 0.451; 0.442; -7.5
- CC(=O)Oc1ccco1 + O[N+](=O)[O-] -> CC(=O)Oc1ccc([N+](=O)[O-])o1 + O: nitration of the aromatic ring with nitric acid; -1.108; -1.044; 17.7
- CC(=O)Oc1ccco1 + O[N+](=O)[O-] -> CC(=O)Oc1occc1[N+](=O)[O-] + O: nitration of the aromatic ring with nitric acid; -1.171; -1.095; 18.5
- CC(=O)Oc1ccco1 + ClCl -> CC(=O)Oc1occc1Cl + Cl: chlorination of the aromatic ring; -1.093; -1.076; 18.2
- CC(=O)Oc1ccco1 + ClCl -> O=C(CCl)Oc1ccco1 + Cl: chlorination of a saturated carbon; -0.965; -0.931; 15.7